## Conformers, computed (gas phase, atoms numbered as in the SMILES, hydrogens last, machine-learned potential, ±0.1 kcal/mol)

### C=C(c1ccncc1)C1CC1

conformer	shape	energy above the lowest (kcal/mol)
1	C1-C2-C3-C4 165°; C1-C2-C9-C10 35°	0.00
2	C1-C2-C3-C4 98°; C1-C2-C9-C10 143°	0.61
3	C1-C2-C3-C4 -92°; C1-C2-C9-C10 -20°	1.93

### NN[C@H]1C[C@H]1S(=O)(=O)N[C@@H]1CCSCS1

conformer	shape	energy above the lowest (kcal/mol)
1	H16-N1-N2-C3 83°; N1-N2-C3-C4 -153°; C4-C5-S6-O7 28°; C5-S6-N9-C10 -76°; S6-N9-C10-C11 -147°; N9 on C10 equatorial; hydrogen bond N2-H···O7 2.21 Å	0.00
2	H16-N1-N2-C3 84°; N1-N2-C3-C4 -157°; C4-C5-S6-O7 122°; C5-S6-N9-C10 -89°; S6-N9-C10-C11 -87°; N9 on C10 equatorial; hydrogen bond N1-H···O7 2.23 Å	2.76
3	H16-N1-N2-C3 -34°; N1-N2-C3-C4 -12°; C4-C5-S6-O7 19°; C5-S6-N9-C10 -102°; S6-N9-C10-C11 -101°; N9 on C10 equatorial; hydrogen bond N1-H···O7 2.06 Å	3.12
4	H16-N1-N2-C3 72°; N1-N2-C3-C4 -164°; C4-C5-S6-O7 -95°; C5-S6-N9-C10 -159°; S6-N9-C10-C11 -61°; N9 on C10 axial; hydrogen bond N1-H···O8 2.21 Å	3.74
5	H16-N1-N2-C3 75°; N1-N2-C3-C4 -165°; C4-C5-S6-O7 -97°; C5-S6-N9-C10 -144°; S6-N9-C10-C11 -85°; N9 on C10 equatorial; hydrogen bond N1-H···O8 2.20 Å	3.78

### NN[C@H]1C[C@@H]1S(=O)(=O)N[C@@H]1CCSCS1

conformer	shape	energy above the lowest (kcal/mol)
1	H16-N1-N2-C3 81°; N1-N2-C3-C4 -160°; C4-C5-S6-O7 -37°; C5-S6-N9-C10 -78°; S6-N9-C10-C11 -149°; N9 on C10 equatorial	0.00
2	H16-N1-N2-C3 -33°; N1-N2-C3-C4 -158°; C4-C5-S6-O7 -160°; C5-S6-N9-C10 106°; S6-N9-C10-C11 -73°; N9 on C10 equatorial	3.26
3	H16-N1-N2-C3 87°; N1-N2-C3-C4 72°; C4-C5-S6-O7 -164°; C5-S6-N9-C10 -95°; S6-N9-C10-C11 -96°; N9 on C10 equatorial	4.02
4	H16-N1-N2-C3 83°; N1-N2-C3-C4 -157°; C4-C5-S6-O7 102°; C5-S6-N9-C10 -86°; S6-N9-C10-C11 -88°	5.47
5	H16-N1-N2-C3 87°; N1-N2-C3-C4 73°; C4-C5-S6-O7 -164°; C5-S6-N9-C10 106°; S6-N9-C10-C11 -71°; N9 on C10 equatorial	5.81

### CC(=O)N/C=C/C=C/C(C)(C)C

conformer	shape	energy above the lowest (kcal/mol)
1	C1-C2-N4-C5 178°; C2-N4-C5-C6 -179°; C5-C6-C7-C8 -180°; C7-C8-C9-C10 -121°	0.00
2	C1-C2-N4-C5 0°; C2-N4-C5-C6 -180°; C5-C6-C7-C8 180°; C7-C8-C9-C10 -121°	1.32
3	C1-C2-N4-C5 -177°; C2-N4-C5-C6 -2°; C5-C6-C7-C8 180°; C7-C8-C9-C10 0°	2.02
4	C1-C2-N4-C5 178°; C2-N4-C5-C6 177°; C5-C6-C7-C8 -35°; C7-C8-C9-C10 -121°	3.02
5	C1-C2-N4-C5 -1°; C2-N4-C5-C6 -172°; C5-C6-C7-C8 35°; C7-C8-C9-C10 0°	4.18